Geometry and vibrations, calculated (gas phase, Å, at the energy minimum)

Fc1ccc(N2C[C@@H]2[C@@H]2CO2)cc1, C10H10FNO:

Harmonic vibrations (cm^-1): 47, 65, 84, 107, 171, 243, 255, 376, 388, 426, 434, 476, 495, 542, 584, 644, 708, 730, 782, 824, 838, 856, 866, 900, 929, 949, 971, 974, 1030, 1035, 1058, 1101, 1112, 1131, 1134, 1157, 1164, 1170, 1185, 1224, 1259, 1288, 1308, 1318, 1340, 1424, 1445, 1466, 1513, 1525, 1550, 1644, 1660, 3119, 3121, 3127, 3139, 3187, 3192, 3215, 3216, 3216, 3224
Zero-point energy: 113.9 kcal/mol
Entropy at 298.15 K (vibrations below 60 cm^-1 counted as 60): 435.7 J/(mol K)
Rotational constants (GHz): 2.187, 0.400, 0.355

23
Fc1ccc(N2C[C@@H]2[C@@H]2CO2)cc1
F 4.6425 0.7259 0.9679
C 3.3339 0.4569 0.8059
C 2.8158 0.4027 -0.4767
C 1.4654 0.1274 -0.6405
C 0.6500 -0.0857 0.4716
N -0.7051 -0.4349 0.2675
C -1.7321 0.2358 1.0521
C -1.5539 0.5431 -0.3922
C -2.4800 0.0399 -1.4393
C -2.5726 -1.3833 -1.7485
O -1.8474 -0.4927 -2.6061
C 1.1971 -0.0290 1.7502
C 2.5509 0.2439 1.9233
H 3.4634 0.5715 -1.3240
H 1.0312 0.0655 -1.6295
H -1.4104 0.9897 1.7595
H -2.5507 -0.3948 1.3691
H -1.0864 1.4972 -0.6140
H -3.3326 0.6755 -1.6539
H -3.4883 -1.7726 -2.1735
H -1.9534 -2.0688 -1.1867
H 0.5681 -0.2063 2.6115
H 2.9946 0.2931 2.9063

Fc1ccc(N2C[C@@H]2[C@H]2CO2)cc1, C10H10FNO:

Harmonic vibrations (cm^-1): 49, 68, 91, 157, 167, 255, 281, 341, 381, 408, 427, 454, 497, 533, 610, 649, 669, 729, 802, 822, 835, 855, 856, 910, 916, 948, 970, 980, 993, 1030, 1075, 1104, 1113, 1126, 1153, 1160, 1169, 1172, 1192, 1231, 1261, 1288, 1311, 1319, 1328, 1369, 1446, 1478, 1514, 1539, 1549, 1643, 1660, 3109, 3114, 3144, 3160, 3190, 3199, 3209, 3213, 3215, 3217
Zero-point energy: 113.9 kcal/mol
Entropy at 298.15 K (vibrations below 60 cm^-1 counted as 60): 432.0 J/(mol K)
Rotational constants (GHz): 1.593, 0.490, 0.410

23
Fc1ccc(N2C[C@@H]2[C@H]2CO2)cc1
F 2.5820 3.1643 -1.8675
C 1.9804 2.2733 -1.0573
C 2.6924 1.1711 -0.6277
C 2.0615 0.2491 0.2025
C 0.7387 0.4405 0.5941
N 0.1153 -0.4493 1.5000
C 0.2303 -1.8796 1.2713
C -1.0745 -1.1924 1.0792
C -1.6021 -1.0418 -0.2985
C -2.9515 -1.4983 -0.6263
O -2.6761 -0.1068 -0.4502
C 0.0470 1.5699 0.1528
C 0.6662 2.4902 -0.6814
H 3.7176 1.0388 -0.9399
H 2.6043 -0.6171 0.5548
H 0.7464 -2.1968 0.3716
H 0.4018 -2.4860 2.1484
H -1.8352 -1.2695 1.8457
H -0.8649 -0.9980 -1.0923
H -3.1801 -1.7945 -1.6414
H -3.5603 -1.9439 0.1503
H -0.9813 1.7139 0.4531
H 0.1421 3.3628 -1.0414

Fc1ccc(N2C[C@@H]2Cc2ccccc2)cc1, C15H14FN:

Harmonic vibrations (cm^-1): 19, 35, 47, 76, 104, 119, 203, 239, 301, 330, 370, 389, 399, 411, 426, 473, 495, 516, 549, 595, 628, 643, 691, 713, 728, 760, 821, 822, 837, 843, 855, 862, 902, 931, 948, 956, 970, 989, 990, 1006, 1019, 1030, 1050, 1079, 1092, 1111, 1122, 1128, 1158, 1170, 1173, 1199, 1226, 1232, 1238, 1259, 1310, 1318, 1324, 1335, 1342, 1365, 1442, 1449, 1480, 1488, 1513, 1533, 1548, 1632, 1642, 1653, 1659, 3044, 3094, 3116, 3124, 3168, 3178, 3186, 3187, 3190, 3196, 3206, 3211, 3213, 3215
Zero-point energy: 158.2 kcal/mol
Entropy at 298.15 K (vibrations below 60 cm^-1 counted as 60): 496.4 J/(mol K)
Rotational constants (GHz): 0.805, 0.271, 0.218

31
Fc1ccc(N2C[C@@H]2Cc2ccccc2)cc1
F 5.1274 -0.9017 1.1987
C 3.9298 -0.9259 0.5839
C 3.7668 -1.7208 -0.5343
C 2.5271 -1.7428 -1.1641
C 1.4714 -0.9757 -0.6752
N 0.2367 -0.9308 -1.3613
C -0.4149 -2.1963 -1.6896
C -0.9697 -1.3090 -0.6368
C -2.1853 -0.4481 -0.8644
C -2.1267 0.8032 -0.0298
C -1.2962 1.8607 -0.4071
C -1.1896 2.9951 0.3891
C -1.9127 3.0887 1.5747
C -2.7429 2.0420 1.9576
C -2.8466 0.9069 1.1588
C 1.6656 -0.1813 0.4557
C 2.9004 -0.1543 1.0919
H 4.5954 -2.3087 -0.9001
H 2.3798 -2.3522 -2.0450
H 0.0804 -3.1041 -1.3680
H -0.8851 -2.2340 -2.6625
H -0.8122 -1.6365 0.3867
H -2.2299 -0.1948 -1.9244
H -3.0824 -1.0194 -0.6191
H -0.7245 1.7817 -1.3225
H -0.5418 3.8053 0.0851
H -1.8301 3.9710 2.1935
H -3.3113 2.1080 2.8749
H -3.4962 0.0947 1.4601
H 0.8484 0.4231 0.8269
H 3.0688 0.4560 1.9667

Fc1ccc(N2C[C@@H]2S)cc1, C8H8FNS:

Harmonic vibrations (cm^-1): 56, 75, 150, 188, 233, 316, 326, 381, 403, 428, 476, 512, 573, 645, 664, 700, 726, 819, 833, 850, 888, 897, 946, 965, 966, 1030, 1048, 1100, 1114, 1134, 1160, 1170, 1198, 1261, 1307, 1314, 1320, 1376, 1445, 1504, 1550, 1645, 1660, 2691, 3112, 3180, 3191, 3196, 3216, 3216, 3217
Zero-point energy: 89.2 kcal/mol
Entropy at 298.15 K (vibrations below 60 cm^-1 counted as 60): 408.7 J/(mol K)
Rotational constants (GHz): 2.109, 0.555, 0.504

19
Fc1ccc(N2C[C@@H]2S)cc1
F -3.7260 -0.7008 -1.3681
C -2.5403 -0.3340 -0.8487
C -2.1738 -0.8241 0.3929
C -0.9523 -0.4407 0.9266
C -0.1041 0.4105 0.2168
N 1.1000 0.8290 0.8231
C 2.2921 1.0141 0.0173
C 2.2150 -0.1027 0.9965
S 2.2065 -1.7353 0.2905
C -0.5017 0.8933 -1.0258
C -1.7305 0.5235 -1.5655
H -2.8399 -1.4861 0.9259
H -0.6516 -0.7918 1.9040
H 2.8813 1.8913 0.2405
H 2.2382 0.7286 -1.0274
H 2.7183 -0.0134 1.9476
H 1.4831 -2.3204 1.2534
H 0.1419 1.5678 -1.5723
H -2.0562 0.8912 -2.5270

N#CC[C@@H]1CN1C#N, C5H5N3:

Harmonic vibrations (cm^-1): 56, 103, 159, 216, 334, 358, 376, 486, 578, 602, 757, 864, 893, 925, 950, 1064, 1098, 1128, 1150, 1210, 1260, 1275, 1336, 1450, 1478, 1517, 2282, 2303, 3074, 3125, 3148, 3178, 3252
Zero-point energy: 60.0 kcal/mol
Entropy at 298.15 K (vibrations below 60 cm^-1 counted as 60): 363.3 J/(mol K)
Rotational constants (GHz): 7.872, 0.952, 0.924

13
N#CC[C@@H]1CN1C#N
N -0.0226 -0.8852 3.3247
C -0.2767 -0.9688 2.2006
C -0.5653 -1.0465 0.7680
C 0.3014 -0.0859 -0.0041
C -0.1348 1.3017 -0.2462
N -0.2464 0.2863 -1.3222
C 0.6569 0.3905 -2.3232
N 1.3954 0.4576 -3.2152
H -1.6139 -0.8079 0.5971
H -0.3947 -2.0665 0.4266
H 1.3675 -0.2655 0.0333
H -1.0907 1.6308 0.1325
H 0.6239 2.0595 -0.3718

N#CC[C@@H]1C[N@@]1Cc1ccccc1, C11H12N2:

Harmonic vibrations (cm^-1): 16, 29, 67, 100, 117, 181, 273, 325, 362, 365, 396, 407, 411, 496, 535, 609, 628, 710, 751, 814, 841, 861, 880, 900, 927, 941, 955, 989, 1006, 1008, 1019, 1049, 1065, 1088, 1102, 1117, 1136, 1174, 1198, 1201, 1235, 1239, 1265, 1289, 1326, 1333, 1357, 1388, 1447, 1475, 1488, 1502, 1519, 1534, 1634, 1655, 2298, 2975, 3067, 3069, 3115, 3119, 3136, 3171, 3181, 3190, 3198, 3209, 3214
Zero-point energy: 129.6 kcal/mol
Entropy at 298.15 K (vibrations below 60 cm^-1 counted as 60): 451.8 J/(mol K)
Rotational constants (GHz): 1.489, 0.408, 0.370

25
N#CC[C@@H]1C[N@@]1Cc1ccccc1
N 3.7964 -3.2793 0.4128
C 2.7208 -2.8563 0.3946
C 1.3712 -2.2894 0.3846
C 1.3427 -0.9119 0.9982
C 1.1546 -0.7200 2.4549
N 0.0543 -0.4899 1.5184
C -0.2621 0.9151 1.2679
C -0.8388 1.0805 -0.1107
C -0.2189 1.8938 -1.0541
C -0.7567 2.0364 -2.3314
C -1.9196 1.3595 -2.6739
C -2.5424 0.5379 -1.7370
C -2.0049 0.3992 -0.4648
H 0.7036 -2.9448 0.9420
H 1.0134 -2.2498 -0.6444
H 1.9314 -0.1612 0.4813
H 1.0456 -1.5802 3.1003
H 1.6163 0.1498 2.9052
H 0.6265 1.5517 1.3738
H -0.9838 1.2266 2.0249
H 0.6873 2.4238 -0.7895
H -0.2664 2.6730 -3.0541
H -2.3406 1.4700 -3.6630
H -3.4477 0.0086 -1.9993
H -2.4821 -0.2432 0.2631